Distorted molecules, calculated positions (Å) and forces (eV/Å, ±0.009). Atoms in the order of the SMILES, hydrogens last

CC[C@@H]1CC[C@H]1C(=O)OC

Energy above the relaxed shape: 0.403 eV

Positions:
C1 -1.945 -0.868 -1.094
C2 -1.031 0.063 -1.864
C3 -0.145 0.897 -0.894
C4 0.967 1.813 -1.454
C5 1.771 1.409 -0.203
C6 0.837 0.197 0.005
C7 0.444 -0.186 1.373
O8 0.065 0.659 2.199
O9 0.461 -1.468 1.612
C10 0.080 -1.873 2.961
H11 -2.617 -0.327 -0.491
H12 -2.539 -1.504 -1.799
H13 -1.370 -1.578 -0.469
H14 -0.300 -0.488 -2.502
H15 -1.585 0.754 -2.498
H16 -0.800 1.516 -0.256
H17 1.408 1.341 -2.350
H18 0.751 2.800 -1.659
H19 2.852 1.232 -0.265
H20 1.605 2.155 0.603
H21 1.249 -0.684 -0.518
H22 0.212 -2.932 2.994
H23 -0.982 -1.566 3.038
H24 0.646 -1.369 3.699

Forces:
C1 0.498 -1.736 -1.346
C2 1.685 0.290 0.512
C3 -2.210 0.798 -0.773
C4 0.752 -3.224 -0.069
C5 0.400 1.041 1.072
C6 1.544 -1.009 -0.934
C7 -1.252 2.793 1.650
O8 0.655 -1.381 -1.019
O9 0.633 -1.495 0.573
C10 -1.655 0.818 -1.475
H11 -0.801 0.626 0.812
H12 0.370 0.527 0.568
H13 -0.232 0.459 -0.206
H14 -0.724 0.157 0.229
H15 -0.068 -0.067 -0.059
H16 0.134 -0.172 -0.141
H17 -0.168 0.224 0.245
H18 -0.415 2.117 -0.205
H19 -0.314 -0.063 -0.166
H20 0.029 -0.522 -0.365
H21 -0.117 0.258 0.176
H22 0.022 -0.501 -0.023
H23 0.600 -0.451 0.404
H24 0.632 0.511 0.543

Bond to hydrogen, length, relaxed length, force on H away from its neighbour:
C1–H11 1.053 1.089 1.298
C1–H12 1.120 1.089 -0.853
C1–H13 1.107 1.091 -0.531
C2–H14 1.116 1.094 -0.683
C2–H15 1.089 1.093 0.026
C3–H16 1.104 1.094 -0.257
C4–H17 1.105 1.090 -0.362
C4–H18 1.031 1.087 2.154
C5–H19 1.097 1.088 -0.290
C5–H20 1.111 1.088 -0.620
C6–H21 1.104 1.088 -0.333
C10–H22 1.068 1.084 0.499
C10–H23 1.108 1.087 -0.672
C10–H24 1.058 1.087 0.960

O/C=C/C=C/C(F)F

Energy above the relaxed shape: 1.324 eV

Positions:
O1 -3.042 1.781 0.757
C2 -2.025 0.893 0.836
C3 -1.004 0.662 0.164
C4 0.048 -0.195 0.179
C5 1.108 -0.344 -0.623
C6 2.130 -1.385 -0.372
F7 3.363 -0.822 -0.221
F8 2.231 -2.228 -1.439
H9 -2.910 2.345 -0.010
H10 -2.139 0.237 1.688
H11 -0.908 1.476 -0.848
H12 -0.059 -0.856 1.033
H13 1.268 0.286 -1.490
H14 1.924 -1.986 0.513

Forces:
O1 0.527 -0.106 -0.368
C2 -4.709 -0.556 4.956
C3 2.921 5.701 -9.162
C4 1.860 -2.944 1.653
C5 -0.278 0.367 -0.166
C6 0.042 -0.109 0.106
F7 -0.045 0.020 -0.014
F8 -0.024 0.037 -0.008
H9 0.060 0.062 -0.123
H10 -0.573 0.063 0.449
H11 -0.288 -2.046 2.584
H12 0.537 -0.533 0.117
H13 -0.024 0.024 -0.005
H14 -0.005 0.022 -0.018

Bond to hydrogen, length, relaxed length, force on H away from its neighbour:
O1–H9 0.961 0.961 0.143
C2–H10 1.081 1.081 0.376
C3–H11 1.302 1.084 -3.308
C4–H12 1.085 1.085 0.364
C5–H13 1.084 1.084 0.014
C6–H14 1.089 1.089 -0.026

CS(=O)(=O)[C@@H](Br)Cc1cccs1

Energy above the relaxed shape: 4.098 eV

Positions:
C1 0.852 1.172 1.511
S2 -0.089 -0.207 2.025
O3 -0.427 0.160 3.478
O4 0.796 -1.432 1.738
C5 -1.561 -0.205 1.205
Br6 -2.561 1.284 0.931
C7 -1.394 -0.955 -0.085
C8 -0.438 -0.590 -1.101
C9 0.919 -1.002 -1.433
C10 1.479 -0.074 -2.433
C11 0.744 1.007 -2.653
S12 -0.892 1.053 -2.023
H13 0.976 0.947 0.319
H14 0.221 1.972 1.802
H15 1.651 1.284 2.047
H16 -2.183 -0.990 1.889
H17 -2.417 -1.364 -0.581
H18 -1.038 -2.121 -0.071
H19 1.367 -1.889 -0.971
H20 2.540 -0.224 -2.696
H21 0.899 1.686 -3.462

Forces:
C1 -4.706 -1.589 -6.227
S2 5.567 -0.937 6.584
O3 0.490 -1.561 -3.876
O4 -3.453 3.091 0.608
C5 -2.500 -5.272 -0.224
Br6 -0.950 2.173 0.272
C7 -1.612 -6.630 -2.570
C8 2.398 2.850 -2.361
C9 -3.733 1.948 -0.107
C10 1.748 -2.590 2.509
C11 -2.045 1.283 -1.536
S12 2.419 -2.767 1.074
H13 0.073 1.270 2.890
H14 -0.701 1.168 -0.580
H15 4.890 -0.225 2.798
H16 1.358 1.984 -1.235
H17 1.663 2.030 1.129
H18 -0.466 2.338 1.633
H19 -0.094 0.541 -0.305
H20 -0.861 0.327 -0.388
H21 0.512 0.570 -0.090

Bond to hydrogen, length, relaxed length, force on H away from its neighbour:
C1–H13 1.219 1.086 -3.052
C1–H14 1.060 1.085 1.140
C1–H15 0.969 1.089 5.556
C5–H16 1.213 1.090 -2.677
C7–H17 1.208 1.090 -2.559
C7–H18 1.219 1.090 -2.353
C9–H19 1.096 1.080 -0.605
C10–H20 1.103 1.078 -0.780
C11–H21 1.067 1.076 0.505